Arch cut from diamond, C39H54, heated, 1.5 ps at each temperature, computed:

| temperature (K) | bonds left from before heating | pieces | outcome |
| --- | --- | --- | --- |
| 300 | 100% | 1 | holds its shape |
| 700 | 100% | 1 | holds its shape |
| 1100 | 100% | 1 | holds its shape |
| 1600 | 100% | 1 | holds its shape |
| 2200 | 100% | 1 | holds its shape |